## Conformers, calculated (isolated molecules, atoms numbered as in the SMILES, hydrogens last, machine-learned potential, ±0.1 kcal/mol)

### O=C=C(CCl)c1ccc(F)cc1

| conformer | shape | energy above the lowest (kcal/mol) |
| --- | --- | --- |
| 1 | C2-C3-C4-Cl5 -103°; C2-C3-C6-C7 170° | 0.00 |
| 2 | C2-C3-C4-Cl5 -106°; C2-C3-C6-C7 177° | 0.05 |

18
O=C=C(CCl)c1ccc(F)cc1 conformer 1, 0.00 kcal/mol
O -1.462 3.253 -0.869
C -0.681 2.400 -0.781
C 0.220 1.437 -0.666
C 1.553 1.693 -1.277
Cl 1.789 0.829 -2.846
C -0.123 0.175 0.013
C 0.745 -0.916 -0.050
C 0.439 -2.109 0.596
C -0.746 -2.204 1.296
F -1.049 -3.355 1.918
C -1.634 -1.145 1.377
C -1.314 0.041 0.736
H 1.703 2.745 -1.494
H 2.349 1.345 -0.625
H 1.659 -0.853 -0.624
H 1.105 -2.958 0.549
H -2.551 -1.255 1.937
H -2.002 0.874 0.809

18
O=C=C(CCl)c1ccc(F)cc1 conformer 2, 0.05 kcal/mol
O 2.113 1.067 -2.815
C 1.594 0.371 -2.047
C 1.019 -0.426 -1.159
C 1.319 -1.880 -1.277
Cl -0.069 -2.828 -1.934
C 0.123 0.126 -0.128
C -0.526 -0.727 0.767
C -1.362 -0.222 1.757
C -1.550 1.142 1.839
F -2.361 1.636 2.788
C -0.928 2.020 0.966
C -0.093 1.504 -0.013
H 2.153 -2.067 -1.945
H 1.538 -2.312 -0.305
H -0.401 -1.797 0.689
H -1.868 -0.877 2.450
H -1.099 3.082 1.059
H 0.397 2.189 -0.693

### O=C=C(CF)B(O)O

| conformer | shape | energy above the lowest (kcal/mol) |
| --- | --- | --- |
| 1 | C2-C3-C4-F5 119°; C2-C3-B6-O7 -165°; C3-B6-O7-H11 11°; C3-B6-O8-H12 -176° | 0.00 |
| 2 | C2-C3-C4-F5 91°; C2-C3-B6-O7 177°; C3-B6-O7-H11 179°; C3-B6-O8-H12 179° | 2.89 |
| 3 | C2-C3-C4-F5 -2°; C2-C3-B6-O7 179°; C3-B6-O7-H11 0°; C3-B6-O8-H12 180° | 4.28 |

12
O=C=C(CF)B(O)O conformer 1, 0.00 kcal/mol
O 1.055 -2.310 -1.541
C 0.714 -1.443 -0.860
C 0.300 -0.458 -0.083
C 1.131 -0.048 1.089
F 1.530 1.289 0.942
B -1.000 0.291 -0.469
O -1.315 1.490 0.095
O -1.837 -0.265 -1.386
H 0.557 -0.084 2.013
H 2.032 -0.647 1.198
H -0.593 1.872 0.598
H -2.575 0.312 -1.594

12
O=C=C(CF)B(O)O conformer 2, 2.89 kcal/mol
O -0.270 -2.104 2.052
C -0.024 -1.328 1.234
C 0.255 -0.423 0.310
C 1.571 -0.503 -0.398
F 1.468 -1.266 -1.560
B -0.830 0.614 -0.031
O -0.496 1.570 -0.948
O -2.037 0.522 0.607
H 1.885 0.493 -0.699
H 2.343 -0.964 0.215
H -1.186 2.199 -1.158
H -2.680 1.191 0.377

12
O=C=C(CF)B(O)O conformer 3, 4.28 kcal/mol
O 1.525 0.963 -2.286
C 1.010 0.520 -1.354
C 0.391 0.028 -0.294
C 1.114 -0.981 0.556
F 2.361 -1.257 0.025
B -1.036 0.538 -0.015
O -1.790 0.097 1.040
O -1.576 1.467 -0.850
H 0.566 -1.924 0.600
H 1.270 -0.609 1.569
H -1.372 -0.557 1.598
H -2.464 1.716 -0.590